**Bonds broken and formed (computed, gas phase, 298.15 K, bond dissociation enthalpies in kcal/mol, ±0.5 kcal/mol)**

CC(=O)C1CCN(C=O)CC1 + [H][H] (hydrogen) -> C=O (formaldehyde) + CC(=O)C1CCNCC1; broken C-N in CC(=O)C1CCN(C=O)CC1 94.6, H-H in [H][H] (hydrogen) 104.1; formed C-H in C=O (formaldehyde) 88.1, N-H in CC(=O)C1CCNCC1 95.0; ΔH 198.7 - 183.1 = 15.6 kcal/mol